Conformers, computed (gas phase, atoms numbered as in the SMILES, hydrogens last, ±0.1 kcal/mol)

**Nc1c[nH]cc1CC[C@H]1[C@H](N)[C@H]2CCNCCC[C@@H]2[C@@]1(F)C(F)F**

conformer: shape | ΔE (kcal/mol)
1: H25-N1-C2-C3 134°; C5-C6-C7-C8 -66°; C6-C7-C8-C9 -63°; C7-C8-C9-C10 163°; C9-C10-N11-H36 -47° | 0.00
2: H25-N1-C2-C3 19°; C5-C6-C7-C8 -71°; C6-C7-C8-C9 -65°; C7-C8-C9-C10 162°; C9-C10-N11-H36 -49° | 0.00
3: H25-N1-C2-C3 -89°; C5-C6-C7-C8 -67°; C6-C7-C8-C9 -64°; C7-C8-C9-C10 163°; C9-C10-N11-H36 -47° | 1.43
4: H25-N1-C2-C3 -132°; C5-C6-C7-C8 -113°; C6-C7-C8-C9 58°; C7-C8-C9-C10 74°; C9-C10-N11-H36 -179° | 1.50
5: H25-N1-C2-C3 -134°; C5-C6-C7-C8 -113°; C6-C7-C8-C9 61°; C7-C8-C9-C10 74°; C9-C10-N11-H36 -179° | 1.69

**Nc1c[nH]cc1CC[C@H]1[C@H](N)[C@@H]2CCNCCC[C@H]2[C@]1(F)C(F)F**

1: H25-N1-C2-C3 -132°; C5-C6-C7-C8 -78°; C6-C7-C8-C9 -55°; C7-C8-C9-C10 133°; C9-C10-N11-H36 71° | 0.00
2: H25-N1-C2-C3 -15°; C5-C6-C7-C8 47°; C6-C7-C8-C9 52°; C7-C8-C9-C10 66°; C9-C10-N11-H36 -59° | 0.35
3: H25-N1-C2-C3 -115°; C5-C6-C7-C8 79°; C6-C7-C8-C9 60°; C7-C8-C9-C10 72°; C9-C10-N11-H36 -54°; hydrogen bond N1-H···N11 2.14 Å | 0.50
4: H25-N1-C2-C3 -145°; C5-C6-C7-C8 -77°; C6-C7-C8-C9 -65°; C7-C8-C9-C10 80°; C9-C10-N11-H36 62° | 2.57
5: H25-N1-C2-C3 -157°; C5-C6-C7-C8 -110°; C6-C7-C8-C9 179°; C7-C8-C9-C10 -59°; C9-C10-N11-H36 177° | 2.86

**Nc1c[nH]cc1CC[C@H]1[C@H](N)[C@@H]2CCNCCC[C@@H]2[C@]1(F)C(F)F**

1: H25-N1-C2-C3 121°; C5-C6-C7-C8 55°; C6-C7-C8-C9 63°; C7-C8-C9-C10 70°; C9-C10-N11-H36 173° | 0.00
2: H25-N1-C2-C3 -2°; C5-C6-C7-C8 -44°; C6-C7-C8-C9 -58°; C7-C8-C9-C10 171°; C9-C10-N11-H36 -49° | 1.08
3: H25-N1-C2-C3 -142°; C5-C6-C7-C8 -113°; C6-C7-C8-C9 56°; C7-C8-C9-C10 94°; C9-C10-N11-H36 68° | 2.49
4: H25-N1-C2-C3 -130°; C5-C6-C7-C8 97°; C6-C7-C8-C9 175°; C7-C8-C9-C10 61°; C9-C10-N11-H36 171° | 2.87
5: H25-N1-C2-C3 -32°; C5-C6-C7-C8 -110°; C6-C7-C8-C9 -167°; C7-C8-C9-C10 -43°; C9-C10-N11-H36 177° | 2.96

**Nc1c[nH]nc1CC[C@]12CCS[C@H]1CNCOC2**

1: H19-N1-C2-C3 13°; N5-C6-C7-C8 120°; C6-C7-C8-C9 -59°; C7-C8-C9-C10 -46°; hydrogen bond N1-H···O17 2.21 Å | 0.00
2: H19-N1-C2-C3 144°; N5-C6-C7-C8 -106°; C6-C7-C8-C9 61°; C7-C8-C9-C10 -76° | 1.55
3: H19-N1-C2-C3 129°; N5-C6-C7-C8 -108°; C6-C7-C8-C9 -153°; C7-C8-C9-C10 -177° | 2.11
4: H19-N1-C2-C3 -18°; N5-C6-C7-C8 -70°; C6-C7-C8-C9 -68°; C7-C8-C9-C10 -170° | 2.14
5: H19-N1-C2-C3 -134°; N5-C6-C7-C8 115°; C6-C7-C8-C9 -57°; C7-C8-C9-C10 -165° | 2.33

**Nc1cc(Br)cc2c1CCC[C@H]([N+](=O)[O-])C2**

1: H17-N1-C2-C3 -147°; C11-C12-N13-O14 -80° | 0.00
2: H17-N1-C2-C3 146°; C11-C12-N13-O14 -3° | 0.96
3: H17-N1-C2-C3 -19°; C11-C12-N13-O14 -90° | 2.20
4: H17-N1-C2-C3 17°; C11-C12-N13-O14 -85° | 2.69
5: H17-N1-C2-C3 -23°; C11-C12-N13-O14 -78° | 3.49

**Nc1cc(C(=O)[C@H]2CCCC[C@@H](Cl)C2)nc2n[nH]nc12**

1: H21-N1-C2-C3 18°; C3-C4-C5-O6 -6°; C4-C5-C7-C8 161° | 0.00
2: H21-N1-C2-C3 18°; C3-C4-C5-O6 4°; C4-C5-C7-C8 75° | 0.34
3: H21-N1-C2-C3 18°; C3-C4-C5-O6 0°; C4-C5-C7-C8 81° | 1.09
4: H21-N1-C2-C3 18°; C3-C4-C5-O6 5°; C4-C5-C7-C8 74° | 2.03
5: H21-N1-C2-C3 166°; C3-C4-C5-O6 0°; C4-C5-C7-C8 -60° | 2.43